# Weakest bonds (computed, isolated molecules, 298.15 K, ±0.02 eV)

molecule: weakest bond | bond dissociation enthalpy (eV)
COOC(C)CCN: O-O | 1.663
COC(=O)CNC(=O)COO: O-O | 1.907
CC(C)(C)c1ccc(C(=O)OO)cc1: O-O | 1.965
COOCC#N: O-O | 1.762
CCC1CCN([N+](=O)[O-])C1: N-N | 2.057
O=C(CBr)OO: O-O | 1.956
CCC(C)O[N+](=O)[O-]: N-O | 1.859
COOC(=O)CF: O-O | 1.617